**Tautomeric equilibria, computed (gas phase, 298.15 K, ±0.5 kcal/mol)**

| tautomer A | tautomer B | ΔH (A to B) (kcal/mol) | ΔG (A to B) (kcal/mol) |
| --- | --- | --- | --- |
| C=CC(SC#N)C(N)=O | C=CC(SC#N)=C(N)O | 13.0 | 13.4 |
| C=CC(SC#N)C(N)=O | C=CC(SC#N)C(=N)O | 13.8 | 14.1 |
| C=CC(C=O)SC=CC(C)(C)C | C=CC(=CO)SC=CC(C)(C)C | -0.8 | -0.1 |
| C=CC(C=O)SC=CC(C)=O | C=CC(=CO)SC=CC(=C)O | 13.8 | 14.3 |
| C=CC(C=O)SC=CC(C)=O | C=CC(=CO)SC=CC(C)=O | 0.1 | 0.2 |
| C=CC(C=O)SC=CC(C)=O | C=CC(C=O)SC=CC(=C)O | 12.9 | 12.8 |
| C=CC(CC(=O)O)SC=CCF | C=CC(C=C(O)O)SC=CCF | 23.3 | 22.9 |
| C=CC(CC(=O)O)SC=CO | C=CC(C=C(O)O)SCC=O | 16.4 | 16.6 |
| C=CC(CC(=O)O)SC=CO | C=CC(CC(=O)O)SCC=O | -1.7 | -2.5 |
| C=CC(CC(=O)O)SC=CO | C=CC(C=C(O)O)SC=CO | 24.7 | 24.3 |
| C=CC(CCO)SC=COC(C)=O | C=CC(CCO)SC=COC(=C)O | 22.2 | 25.5 |
| C=CC(CCO)SC=C[N+](=O)[O-] | C=CC(CCO)SC=C=[N+]([O-])O | 36.9 | 37.9 |
| C=CC(CO)SC=CO | C=CC(CO)SCC=O | -3.8 | -4.0 |
| C=CC(NC(C)=O)SC=CN(C)C | C=CC(N=C(C)O)SC=CN(C)C | 11.5 | 12.5 |
| C=CC(NC(C)=O)SC=CN(C)C | C=CC(NC(=C)O)SC=CN(C)C | 25.8 | 26.4 |
| C=CC(OC(C)=O)SC=CCCO | C=CC(OC(=C)O)SC=CCCO | 26.3 | 27.0 |
| C=CC(OC(C)=O)SC=CS(C)=O | C=CC(OC(=C)O)SC=CS(C)=O | 24.6 | 26.4 |